# Computed enthalpies of homolysis (isolated molecules, 298.15 K, some bonds left out, ±2 kJ/mol)

## COC(=O)C(=O)CC(=O)O

bond,radicals formed,enthalpy of homolysis (kJ/mol)
O-H,COC(=O)C(=O)CC([O])=O + hydrogen atom ([H]),466
C-O,COC(=O)C(=O)C[C]=O + hydroxyl radical ([OH]),459
C-H,[CH2]OC(=O)C(=O)CC(=O)O + hydrogen atom ([H]),418
C-O,methoxy radical (C[O]) + O=[C]C(=O)CC(=O)O,403
C-H,COC(=O)C(=O)[CH]C(=O)O + hydrogen atom ([H]),387
C-C,[CH2]C(=O)C(=O)OC + O=[C]O,351
C-C,CO[C]=O + O=[C]CC(=O)O,341
C-C,COC(=O)[C]=O + [CH2]C(=O)O,333

## FCc1ccc(Cl)cc1

bond,radicals formed,enthalpy of homolysis (kJ/mol)
C-H,FCc1c[c]c(Cl)cc1 + hydrogen atom ([H]),479
C-H,FCc1[c]cc(Cl)cc1 + hydrogen atom ([H]),472
C-C,[CH2]F + Clc1cc[c]cc1,434
C-F,fluorine atom ([F]) + [CH2]c1ccc(Cl)cc1,412
C-Cl,FCc1cc[c]cc1 + chlorine atom ([Cl]),405
C-H,F[CH]c1ccc(Cl)cc1 + hydrogen atom ([H]),364